Calculated heats of reaction (gas phase, 298.15 K, from a machine-learned potential, ±0.6 kcal/mol)

reaction,ΔH (kcal/mol),ΔG (kcal/mol)
CC(C)c1cccnc1Cl + ClCl ⇌ CC(CCl)c1cccnc1Cl + Cl,-29.3,-28.4
CC(C)c1cccnc1Cl + O[N+](=O)[O-] ⇌ CC(C)c1c([N+](=O)[O-])ccnc1Cl + O,-22.9,-21.2
CC(C)c1cccnc1Cl + C ⇌ CC + CCc1cccnc1Cl,2.7,1.8
CC(C)c1cccnc1Cl + O[N+](=O)[O-] ⇌ CC(C)c1ccc([N+](=O)[O-])nc1Cl + O,-27.9,-26.6
COC(O)CC1CO1 ⇌ COC=CC1CO1 + O,16.9,5.5
COC(O)CC1CO1 + ClCl ⇌ COC(O)C(Cl)C1CO1 + Cl,-27.1,-26.3
COC(O)CC1CO1 + ClCl ⇌ COC(O)CC1(Cl)CO1 + Cl,-31.1,-30.1
COC(O)CC1CO1 + O ⇌ COC(O)CC(O)CO,-22.9,-12.3
Cc1ccc(Cl)nc1 + ClCl ⇌ Cc1cnc(Cl)c(Cl)c1 + Cl,-26.7,-26.2
Cc1ccc(Cl)nc1 + O[N+](=O)[O-] ⇌ Cc1cnc(Cl)c([N+](=O)[O-])c1 + O,-22.0,-20.8
Cc1ccc(Cl)nc1 + ClCl ⇌ ClCc1ccc(Cl)nc1 + Cl,-26.4,-25.5
Cc1ccc(Cl)nc1 + O[N+](=O)[O-] ⇌ Cc1cnc(Cl)cc1[N+](=O)[O-] + O,-25.5,-23.4